A distorted molecule, computed positions (Å) and forces (eV/Å, ±0.009). Atoms in the order of the SMILES, hydrogens last

## FC(F)(F)c1ncccc1-c1ccc(Cl)cc1

Energy above the relaxed shape: 6.19 eV

atom x y z Fx Fy Fz
F1 0.88 1.96 1.44 1.14 2.01 0.12
C2 -0.31 1.69 1.89 -0.75 -7.06 -11.06
F3 -0.64 2.01 2.94 -2.22 5.54 10.33
F4 -1.29 2.21 0.90 2.04 -0.50 1.77
C5 -0.41 0.16 1.85 0.62 -4.13 -4.17
N6 -0.63 -0.56 2.94 0.66 9.98 -0.44
C7 -0.81 -1.76 3.03 -0.91 -7.46 1.42
C8 -0.65 -2.62 2.00 2.15 7.07 -2.88
C9 -0.16 -2.07 0.77 -1.74 2.07 -0.26
C10 -0.14 -0.68 0.46 -2.05 -0.06 8.38
C11 0.05 0.02 -0.72 7.09 -0.92 -1.04
C12 -0.87 0.31 -1.63 -0.96 2.87 -2.29
C13 -0.52 1.08 -2.83 -3.93 -2.88 1.38
C14 0.77 1.17 -3.06 -0.10 3.00 -6.66
Cl15 1.34 1.81 -4.79 -0.96 -0.53 1.82
C16 1.77 0.83 -2.35 7.56 -3.79 7.08
C17 1.60 0.14 -1.04 -8.26 3.58 -6.59
H18 -1.05 -2.19 4.00 -0.16 0.15 0.11
H19 -0.70 -3.57 2.02 -0.70 -7.16 0.65
H20 -0.14 -2.65 -0.10 0.52 -1.28 -0.91
H21 -1.91 0.23 -1.39 -0.30 -0.34 -0.01
H22 -1.28 1.12 -3.60 0.33 0.68 0.25
H23 2.90 0.92 -2.62 -2.37 0.18 -0.03
H24 2.34 -0.02 -0.41 3.28 -1.03 3.04